Reaction thermochemistry, calculated (isolated molecules, 298.15 K, ±2 to 4 kJ/mol)

reaction: type; heat of reaction (kJ/mol); ΔG (kJ/mol)
CC(=O)Nc1nc(C(=O)O)cs1 + C ⇌ CC(=O)Nc1nc(C)cs1 + O=CO: exchange of groups with methane; 31; 21
CC(=O)Nc1nc(C(=O)O)cs1 + O ⇌ CC(=O)O + Nc1nc(C(=O)O)cs1: hydrolysis of the C(=O)-N bond; 10; 3
CC(C)(C)c1cc([N+](=O)[O-])cc([N+](=O)[O-])c1 + O[N+](=O)[O-] ⇌ CC(C)(C)c1cc([N+](=O)[O-])c([N+](=O)[O-])c([N+](=O)[O-])c1 + O: nitration of the aromatic ring with nitric acid; -49; -42
CC(C)(C)c1cc([N+](=O)[O-])cc([N+](=O)[O-])c1 + 3 [H][H] ⇌ CC(C)(C)c1cc(N)cc([N+](=O)[O-])c1 + 2 O: reduction of the nitro group with hydrogen; -468; -455
NS(=O)(=O)Cn1ncnn1 + ClCl ⇌ NS(=O)(=O)Cn1nnc(Cl)n1 + Cl: chlorination of the aromatic ring; -104; -101
NS(=O)(=O)Cn1ncnn1 + O[N+](=O)[O-] ⇌ NS(=O)(=O)Cn1nnc([N+](=O)[O-])n1 + O: nitration of the aromatic ring with nitric acid; -73; -67
OB(O)c1ncn[nH]1 + ClCl ⇌ OB(O)c1nc(Cl)n[nH]1 + Cl: chlorination of the aromatic ring; -111; -109
OB(O)c1ncn[nH]1 + O[N+](=O)[O-] ⇌ O=[N+]([O-])c1n[nH]c(B(O)O)n1 + O: nitration of the aromatic ring with nitric acid; -66; -61
COC(=O)C=O + CN ⇌ CN=CC(=O)OC + O: imine formation with methylamine; -36; -30
COC(=O)C=O + O ⇌ CO + O=CC(=O)O: hydrolysis of the C(=O)-O bond; 18; 15